Vibrations, computed (gas phase, harmonic)

CC(=O)OC[C@@](N)(O)S(C)(=O)=O, C5H11NO5S:

Frequencies (harmonic, cm-1): 60, 77, 83, 110, 168, 181, 201, 207, 233, 249, 290, 314, 339, 348, 382, 441, 453, 488, 520, 585, 596, 632, 657, 696, 780, 813, 858, 955, 967, 969, 1015, 1051, 1074, 1077, 1130, 1174, 1189, 1286, 1299, 1336, 1348, 1378, 1399, 1421, 1457, 1469, 1473, 1479, 1480, 1488, 1639, 1775, 3067, 3068, 3084, 3147, 3168, 3172, 3187, 3188, 3516, 3582, 3621
Zero-point energy: 112.8 kcal/mol
Entropy at 298.15 K (vibrations below 60 cm^-1 counted as 60): 474.0 J/(mol K)
Rotational constants (GHz): 1.324, 0.700, 0.615

CC(=O)OC[C@@](N)(O)[N+](=O)[O-], C4H8N2O5:

Frequencies (harmonic, cm-1): 55, 61, 74, 96, 180, 203, 237, 294, 314, 332, 364, 382, 462, 501, 537, 588, 608, 627, 677, 766, 838, 846, 863, 955, 1009, 1048, 1076, 1083, 1138, 1229, 1289, 1291, 1381, 1400, 1414, 1425, 1476, 1479, 1487, 1502, 1612, 1653, 1784, 3068, 3096, 3146, 3172, 3188, 3527, 3623, 3636
Zero-point energy: 90.2 kcal/mol
Entropy at 298.15 K (vibrations below 60 cm^-1 counted as 60): 439.7 J/(mol K)
Rotational constants (GHz): 1.823, 0.899, 0.796

CC(C)(C)[C@@](N)(O)C[C@H]1CO1, C8H17NO2:

Frequencies (harmonic, cm-1): 48, 86, 118, 164, 225, 230, 261, 270, 295, 323, 343, 357, 362, 374, 386, 417, 443, 467, 511, 524, 584, 750, 781, 836, 846, 880, 928, 950, 954, 957, 964, 976, 1018, 1041, 1066, 1102, 1115, 1165, 1172, 1195, 1246, 1258, 1272, 1277, 1293, 1311, 1343, 1394, 1399, 1418, 1432, 1451, 1474, 1493, 1499, 1503, 1512, 1517, 1533, 1535, 1664, 3033, 3035, 3040, 3069, 3101, 3105, 3110, 3116, 3122, 3122, 3124, 3138, 3151, 3212, 3506, 3602, 3819
Zero-point energy: 156.8 kcal/mol
Entropy at 298.15 K (vibrations below 60 cm^-1 counted as 60): 448.6 J/(mol K)
Rotational constants (GHz): 2.090, 0.678, 0.662

CC(C)(C)[C@@](N)(O)CCC#N, C8H16N2O:

Frequencies (harmonic, cm-1): 38, 79, 106, 188, 197, 231, 246, 270, 281, 308, 320, 342, 354, 367, 369, 388, 409, 459, 504, 531, 537, 582, 707, 826, 846, 888, 931, 954, 955, 961, 964, 982, 1029, 1041, 1076, 1098, 1147, 1204, 1246, 1262, 1265, 1299, 1325, 1363, 1370, 1397, 1402, 1408, 1427, 1479, 1483, 1496, 1499, 1505, 1517, 1520, 1535, 1646, 2293, 3033, 3034, 3038, 3070, 3074, 3105, 3106, 3110, 3114, 3117, 3120, 3128, 3132, 3514, 3598, 3814
Zero-point energy: 149.5 kcal/mol
Entropy at 298.15 K (vibrations below 60 cm^-1 counted as 60): 454.6 J/(mol K)
Rotational constants (GHz): 1.910, 0.687, 0.663